Enthalpies of homolysis, calculated (gas phase, 298.15 K, machine-learned potential, ±0.02 eV):

COc1ccc(C2COCO2)cc1:

bond: radicals formed, enthalpy of homolysis (eV)
- C-O: [CH3] (methyl radical) + [O]c1ccc(C2COCO2)cc1, 2.799
- C-H: COc1ccc([C]2COCO2)cc1 + [H] (hydrogen atom), 3.617
- C-H: COc1ccc(C2CO[CH]O2)cc1 + [H] (hydrogen atom), 4.047
- C-H: COc1ccc(C2[CH]OCO2)cc1 + [H] (hydrogen atom), 4.167
- C-H: [CH2]Oc1ccc(C2COCO2)cc1 + [H] (hydrogen atom), 4.234
- C-C: COc1cc[c]cc1 + [CH]1COCO1, 4.357
- C-O: C[O] (methoxy radical) + [c]1ccc(C2COCO2)cc1, 4.422
- C-H: COc1[c]cc(C2COCO2)cc1 + [H] (hydrogen atom), 4.879
- C-H: COc1c[c]c(C2COCO2)cc1 + [H] (hydrogen atom), 4.884

CS(=O)(=O)CCc1cccc(C(F)(F)F)c1:

- C-S: [CH3] (methyl radical) + O=[S](=O)CCc1cccc(C(F)(F)F)c1, 3.129
- C-S: C[S](=O)=O + [CH2]Cc1cccc(C(F)(F)F)c1, 3.169
- C-C: [CH2]S(C)(=O)=O + [CH2]c1cccc(C(F)(F)F)c1, 3.531
- C-H: CS(=O)(=O)C[CH]c1cccc(C(F)(F)F)c1 + [H] (hydrogen atom), 3.818
- C-H: CS(=O)(=O)[CH]Cc1cccc(C(F)(F)F)c1 + [H] (hydrogen atom), 4.358
- C-C: [CH2]CS(C)(=O)=O + FC(F)(F)c1c[c]ccc1, 4.478
- C-H: [CH2]S(=O)(=O)CCc1cccc(C(F)(F)F)c1 + [H] (hydrogen atom), 4.536
- C-C: CS(=O)(=O)CCc1c[c]ccc1 + F[C](F)F, 4.782
- C-H: CS(=O)(=O)CCc1[c]ccc(C(F)(F)F)c1 + [H] (hydrogen atom), 4.907
- C-H: CS(=O)(=O)CCc1c[c]cc(C(F)(F)F)c1 + [H] (hydrogen atom), 4.921
- C-H: CS(=O)(=O)CCc1[c]c(C(F)(F)F)ccc1 + [H] (hydrogen atom), 4.933
- C-H: CS(=O)(=O)CCc1cc[c]c(C(F)(F)F)c1 + [H] (hydrogen atom), 4.968
- C-F: CS(=O)(=O)CCc1cccc([C](F)F)c1 + [F] (fluorine atom), 5.175

COC1(C)COCSC1:

- C-O: [CH3] (methyl radical) + CC1([O])COCSC1, 3.566
- C-O: C[O] (methoxy radical) + C[C]1COCSC1, 3.672
- C-C: CO[C]1COCSC1 + [CH3] (methyl radical), 3.719
- C-H: COC1(C)CO[CH]SC1 + [H] (hydrogen atom), 4.023
- C-H: COC1(C)[CH]SCOC1 + [H] (hydrogen atom), 4.068
- C-H: [CH2]OC1(C)COCSC1 + [H] (hydrogen atom), 4.151
- C-H: COC1(C)[CH]OCSC1 + [H] (hydrogen atom), 4.287
- C-H: [CH2]C1(OC)COCSC1 + [H] (hydrogen atom), 4.429

CS(=O)(=O)CC1CCO1:

- C-S: C[S](=O)=O + [CH2]C1CCO1, 3.158
- C-S: [CH3] (methyl radical) + O=[S](=O)CC1CCO1, 3.168
- C-C: [CH2]S(C)(=O)=O + [CH]1CCO1, 3.990
- C-H: CS(=O)(=O)C[C]1CCO1 + [H] (hydrogen atom), 3.996
- C-H: CS(=O)(=O)CC1C[CH]O1 + [H] (hydrogen atom), 4.161
- C-H: CS(=O)(=O)[CH]C1CCO1 + [H] (hydrogen atom), 4.346
- C-H: CS(=O)(=O)CC1[CH]CO1 + [H] (hydrogen atom), 4.430
- C-H: [CH2]S(=O)(=O)CC1CCO1 + [H] (hydrogen atom), 4.524

CCc1cccnc1CC#N:

- C-C: [CH3] (methyl radical) + [CH2]c1cccnc1CC#N, 3.389
- C-H: CCc1cccnc1[CH]C#N + [H] (hydrogen atom), 3.700
- C-H: C[CH]c1cccnc1CC#N + [H] (hydrogen atom), 3.801
- C-C: CCc1[c]nccc1 + [CH2]C#N, 3.947
- C-H: [CH2]Cc1cccnc1CC#N + [H] (hydrogen atom), 4.391
- C-C: [CH2]C (ethyl radical) + N#CCc1[c]cccn1, 4.458
- C-H: CCc1cc[c]nc1CC#N + [H] (hydrogen atom), 4.685
- C-C: [CH2]c1ncccc1CC + [C]#N, 4.723
- C-H: CCc1[c]ccnc1CC#N + [H] (hydrogen atom), 4.863
- C-H: CCc1c[c]cnc1CC#N + [H] (hydrogen atom), 4.920

N#Cc1cc(Cc2ccccc2)no1:

- C-H: N#Cc1cc([CH]c2ccccc2)no1 + [H] (hydrogen atom), 3.683
- C-C: [CH2]c1cc(C#N)on1 + [c]1ccccc1 (phenyl radical), 4.104
- C-C: N#Cc1c[c]no1 + [CH2]c1ccccc1 (benzyl radical), 4.285
- C-H: N#Cc1cc(Cc2[c]cccc2)no1 + [H] (hydrogen atom), 4.890
- C-H: N#Cc1cc(Cc2c[c]ccc2)no1 + [H] (hydrogen atom), 4.896
- C-H: N#Cc1cc(Cc2cc[c]cc2)no1 + [H] (hydrogen atom), 4.907
- C-H: N#Cc1[c]c(Cc2ccccc2)no1 + [H] (hydrogen atom), 5.315
- C-C: [C]#N + [c]1cc(Cc2ccccc2)no1, 5.821